**Reaction enthalpies from bond strengths (computed, gas phase, 298.15 K, bond dissociation enthalpies in kJ/mol, machine-learned potential, ±2 kJ/mol)**

C#CCC=NCCN + chlorine (ClCl) -> NCCl + C#CCC=NCCl
Broken: C-C in C#CCC=NCCN 303.2, Cl-Cl in chlorine (ClCl) 242.0
Formed: C-Cl in NCCl 342.8, C-Cl in C#CCC=NCCl 299.9
ΔH = 545.2 - 642.7 = -97.5 kJ/mol

C#CCC=NCCO + chloromethane (CCl) -> C#CCC=NCC(C)O + hydrogen chloride (Cl)
Broken: C-H in C#CCC=NCCO 397.5, C-Cl in chloromethane (CCl) 349.7
Formed: C-C in C#CCC=NCC(C)O 366.8, H-Cl in hydrogen chloride (Cl) 431.1
ΔH = 747.2 - 797.9 = -50.7 kJ/mol

C#CCC=NCCl + water (O) -> OC=NCCl + propyne (C#CC)
Broken: C-C in C#CCC=NCCl 332.6, O-H in water (O) 496.4
Formed: C-O in OC=NCCl 455.7, C-H in propyne (C#CC) 382.9
ΔH = 829.0 - 838.6 = -9.6 kJ/mol

C#CCC=NCSC + bromine (BrBr) -> bromoacetylene (C#CBr) + CSCN=CCBr
Broken: C-C in C#CCC=NCSC 471.1, Br-Br in bromine (BrBr) 192.5
Formed: C-Br in bromoacetylene (C#CBr) 398.6, C-Br in CSCN=CCBr 244.2
ΔH = 663.6 - 642.8 = 20.8 kJ/mol

C#CCN=CCBr + hydrogen ([H][H]) -> C#CCN=C + bromomethane (CBr)
Broken: C-C in C#CCN=CCBr 375.3, H-H in hydrogen ([H][H]) 435.4
Formed: C-H in C#CCN=C 408.4, C-H in bromomethane (CBr) 420.9
ΔH = 810.7 - 829.3 = -18.6 kJ/mol

C#CCN=CCC + hydrogen chloride (Cl) -> CCC=NCl + propyne (C#CC)
Broken: N-C in C#CCN=CCC 261.3, Cl-H in hydrogen chloride (Cl) 431.1
Formed: N-Cl in CCC=NCl 227.4, C-H in propyne (C#CC) 382.9
ΔH = 692.4 - 610.3 = 82.1 kJ/mol